Computed positions (Å), relaxed positions (Å), forces (eV/Å, ±0.009) and work on the way back, half of force times distance (eV), a distorted molecule. Atoms in the order of the SMILES, hydrogens last

CC(=O)NCC(=O)NCCN:

atom  x (Å)  y (Å)  z (Å)  x0 (Å)  y0 (Å)  z0 (Å)  Fx (eV/Å)  Fy (eV/Å)  Fz (eV/Å)  work (eV)
C1    -2.76  0.56   -2.56  -2.78   0.60    -2.61   -0.78      3.28       -2.89      0.15
C2    -2.11  0.31   -1.27  -2.14   0.30    -1.28   -1.12      -2.12      -1.37      0.03
O3    -1.97  1.13   -0.42  -2.00   1.16    -0.42   0.64       2.42       1.99       0.03
N4    -1.80  -0.98  -1.05  -1.74   -0.98   -1.07   0.77       -1.37      0.88       0.01
C5    -1.20  -1.35  0.28   -1.16   -1.41   0.18    3.40       -5.09      -4.78      0.46
C6    0.38   -1.09  0.25   0.33    -1.11   0.28    0.13       -2.58      -0.42      0.02
O7    1.16   -2.10  0.16   1.16    -2.01   0.30    -1.81      3.16       0.37       0.17
N8    0.76   0.22   0.22   0.63    0.20    0.34    -11.33     -3.31      0.24       0.78
C9    1.96   0.59   0.20   2.00    0.69    0.34    6.36       8.94       3.36       0.81
C10   2.49   1.13   1.73   2.50    1.06    1.73    -9.55      -4.59      0.95       0.11
N11   2.41   0.02   2.77   2.46    -0.02   2.71    3.43       0.24       -2.64      0.16
H12   -2.35  1.63   -2.98  -2.27   1.45    -3.05   -0.42      -2.76      0.72       0.21
H13   -2.66  -0.26  -3.34  -2.74   -0.24   -3.30   -0.08      1.06       0.93       0.03
H14   -3.85  0.91   -2.48  -3.82   0.87    -2.44   1.32       -1.10      0.36       0.05
H15   -1.80  -1.67  -1.81  -1.81   -1.64   -1.83   0.04       0.81       1.03       0.00
H16   -1.60  -0.85  1.05   -1.69   -0.90   0.99    -2.13      1.89       2.89       -0.04
H17   -1.26  -2.58  0.34   -1.28   -2.48   0.28    -0.03      3.39       0.22       0.16
H18   -0.08  0.94   0.22   -0.14   0.85    0.28    2.12       -1.93      0.03       0.02
H19   1.95   1.58   -0.34  2.06    1.55    -0.33   1.10       -1.15      -0.25      0.08
H20   2.67   -0.09  0.01   2.62    -0.11   -0.08   2.22       -2.48      -1.56      0.04
H21   3.35   1.42   1.63   3.52    1.42    1.64    9.02       2.48       -0.94      0.76
H22   1.94   1.97   2.15   1.90    1.89    2.12    -0.60      0.09       -0.41      0.01
H23   2.98   -0.75  2.28   2.91    -0.84   2.33    -1.17      1.06       1.41       0.03
H24   1.51   -0.36  2.86   1.50    -0.29   2.87    -1.53      -0.33      -0.12      0.00

Sum of the work: 4.09 eV. Energy above the relaxed shape: 3.87 eV